**Geometry and vibrations of C=CCc1cc(NC)cc(CC[C@H](C)CC)c1NC, C17H28N2, computed (gas phase, Å, at the energy minimum)**

Vibrational wavenumbers, cm⁻¹: 25, 26, 38, 54, 71, 81, 100, 109, 113, 123, 136, 178, 187, 193, 210, 213, 230, 251, 263, 269, 293, 311, 338, 375, 380, 415, 433, 460, 463, 499, 509, 552, 576, 606, 632, 658, 698, 745, 764, 779, 787, 833, 842, 857, 870, 914, 931, 940, 950, 952, 979, 989, 1000, 1025, 1033, 1041, 1049, 1080, 1086, 1094, 1130, 1154, 1156, 1165, 1173, 1180, 1187, 1202, 1212, 1224, 1268, 1269, 1284, 1304, 1313, 1324, 1325, 1334, 1349, 1378, 1384, 1389, 1396, 1414, 1415, 1439, 1449, 1454, 1469, 1473, 1478, 1480, 1491, 1496, 1498, 1498, 1504, 1504, 1513, 1522, 1524, 1525, 1530, 1546, 1641, 1662, 1687, 2983, 2993, 2994, 3009, 3017, 3022, 3027, 3035, 3049, 3056, 3059, 3068, 3078, 3078, 3100, 3103, 3107, 3115, 3122, 3122, 3135, 3139, 3148, 3150, 3188, 3237, 3539, 3614
Zero-point energy: 264.8 kcal/mol
Entropy at 298.15 K (vibrations below 60 cm^-1 counted as 60): 642.6 J/(mol K)
Rotational constants (GHz): 0.464, 0.204, 0.169

47
C=CCc1cc(NC)cc(CC[C@H](C)CC)c1NC C17H28N2
C 1.665 0.444 -1.338
C 1.331 0.845 -2.636
C 0.462 -1.214 1.330
H -4.193 2.096 -2.193
C -2.033 2.485 -2.016
C 0.116 1.499 -2.833
H -0.975 3.732 0.691
H 0.862 0.087 -5.223
H -4.163 -0.290 -1.847
H 2.603 -0.075 -1.171
H 2.776 -1.270 2.870
C -0.233 -3.020 2.909
H -0.183 1.812 -3.824
H -0.606 -1.054 1.167
H 0.068 -3.790 2.192
C 1.174 0.119 1.090
C -0.227 -3.599 4.318
C -3.248 1.593 -2.020
H 2.289 -2.537 3.981
H 2.472 -2.899 2.264
H 0.360 -1.043 3.455
C -0.730 1.777 -1.758
H -1.977 2.999 -2.978
H -2.188 3.271 -1.271
H 0.887 0.811 1.882
H -1.669 2.995 2.151
H -2.206 1.593 0.351
H 1.541 1.718 -5.316
N 2.227 0.616 -3.677
H 0.746 -4.008 4.585
H 2.843 -0.158 -3.497
H 2.255 -0.012 1.146
H -0.957 -4.402 4.412
C 1.761 0.686 -5.045
H -1.253 -2.734 2.645
N -1.241 1.602 0.651
H 0.796 -1.939 0.580
H 2.553 0.334 -5.700
C -0.949 2.854 1.347
C 0.823 0.679 -0.261
H -2.321 -0.267 -1.657
C -3.242 0.274 -1.830
H 0.045 2.802 1.787
C 2.134 -2.143 2.978
C -0.386 1.363 -0.468
C 0.670 -1.800 2.725
H -0.479 -2.832 5.052